## Conformers (computed, isolated molecules, atoms numbered as in the SMILES, hydrogens last, from a machine-learned potential, ±0.1 kcal/mol)

### CC(C)c1ncc(C(F)F)nn1

| conformer | shape | relative energy (kcal/mol) |
| --- | --- | --- |
| 1 | C1-C2-C4-N5 -62°; C6-C7-C8-F9 -59° | 0.00 |
| 2 | C1-C2-C4-N5 73°; C6-C7-C8-F9 -59° | 0.50 |
| 3 | C1-C2-C4-N5 118°; C6-C7-C8-F9 -59° | 0.53 |

### CC(C)c1ncc(OC=O)o1

| conformer | shape | relative energy (kcal/mol) |
| --- | --- | --- |
| 1 | C1-C2-C4-N5 118°; C6-C7-O8-C9 0°; C7-O8-C9-O10 0° | 0.00 |
| 2 | C1-C2-C4-N5 61°; C6-C7-O8-C9 0°; C7-O8-C9-O10 0° | 0.52 |
| 3 | C1-C2-C4-N5 -125°; C6-C7-O8-C9 -108°; C7-O8-C9-O10 1° | 0.77 |
| 4 | C1-C2-C4-N5 58°; C6-C7-O8-C9 -106°; C7-O8-C9-O10 1° | 1.30 |
| 5 | C1-C2-C4-N5 -116°; C6-C7-O8-C9 84°; C7-O8-C9-O10 -180° | 2.31 |

### CC(C)c1ncc([N+](=O)[O-])[nH]1

| conformer | shape | relative energy (kcal/mol) |
| --- | --- | --- |
| 1 | C1-C2-C4-N5 62°; C6-C7-N8-O9 0° | 0.00 |
| 2 | C1-C2-C4-N5 117°; C6-C7-N8-O9 0° | 0.33 |

### CC(C)c1ncc2c(n1)CCC2

| conformer | shape | relative energy (kcal/mol) |
| --- | --- | --- |
| 1 | C1-C2-C4-N5 119° | 0.00 |
| 2 | C1-C2-C4-N5 61° | 0.06 |